Conformers (computed, gas phase, atoms numbered as in the SMILES, hydrogens last, machine-learned potential, ±0.1 kcal/mol):

COC[C@H]1C(=O)N[C@@H]1Oc1ccccc1

conformer,shape,energy above the lowest (kcal/mol)
1,C1-O2-C3-C4 173°; O2-C3-C4-C5 -54°; N7-C8-O9-C10 77°; C8-O9-C10-C11 179°,0.00
2,C1-O2-C3-C4 -178°; O2-C3-C4-C5 -171°; N7-C8-O9-C10 176°; C8-O9-C10-C11 -169°,0.25
3,C1-O2-C3-C4 173°; O2-C3-C4-C5 -60°; N7-C8-O9-C10 -179°; C8-O9-C10-C11 1°,0.32
4,C1-O2-C3-C4 -74°; O2-C3-C4-C5 -171°; N7-C8-O9-C10 180°; C8-O9-C10-C11 -176°,0.71

COC[C@H]1C(=O)N[C@H]1P(C)C

conformer,shape,energy above the lowest (kcal/mol)
1,C1-O2-C3-C4 174°; O2-C3-C4-C5 -170°; N7-C8-P9-C10 -64°,0.00
2,C1-O2-C3-C4 -175°; O2-C3-C4-C5 -48°; N7-C8-P9-C10 11°,1.71
3,C1-O2-C3-C4 -79°; O2-C3-C4-C5 -174°; N7-C8-P9-C10 -69°,1.84
4,C1-O2-C3-C4 -175°; O2-C3-C4-C5 -172°; N7-C8-P9-C10 180°,3.12
5,C1-O2-C3-C4 -75°; O2-C3-C4-C5 96°; N7-C8-P9-C10 38°,3.23